Isomers of C11H14O2Si (computed, gas phase, 298.15 K, from a machine-learned potential, ±0.6 kcal/mol)

isomer: enthalpy above the lowest of these (kcal/mol)
O=C(C[SiH3])C(=O)CCc1ccccc1: 0.0
COc1ccc(CC(=O)/C=C\[SiH3])cc1: 20.9
Cc1ccc(COC(=O)/C=C\[SiH3])cc1: 2.1
Cc1ccc([C@@H](O)/C=C/C(=O)[SiH3])cc1: 20.1
O=C([SiH3])CCC(=O)Cc1ccccc1: 6.6